Bond lengths and angles, computed (isolated molecules, atoms numbered as in the SMILES, hydrogens last):

C/N=C(\CCF)c1ccc(Cl)cc1:

{"bond": "C1-N2", "length_angstrom": 1.453}
{"bond": "N2=C3", "length_angstrom": 1.278}
{"bond": "C3-C4", "length_angstrom": 1.513}
{"bond": "C4-C5", "length_angstrom": 1.516}
{"bond": "C5-F6", "length_angstrom": 1.386}
{"bond": "C3-C7", "length_angstrom": 1.489}
{"bond": "C7:C8", "length_angstrom": 1.400}
{"bond": "C8:C9", "length_angstrom": 1.384}
{"bond": "C9:C10", "length_angstrom": 1.392}
{"bond": "C10-Cl11", "length_angstrom": 1.729}
{"bond": "C10:C12", "length_angstrom": 1.385}
{"bond": "C12:C13", "length_angstrom": 1.391}
{"bond": "C13:C7", "length_angstrom": 1.396}

{"angle": "C1-N2-C3", "value_degrees": 119.4}
{"angle": "N2-C3-C4", "value_degrees": 124.1}
{"angle": "N2-C3-C7", "value_degrees": 117.5}
{"angle": "C4-C3-C7", "value_degrees": 118.3}
{"angle": "C3-C4-C5", "value_degrees": 110.4}
{"angle": "C4-C5-F6", "value_degrees": 109.4}
{"angle": "C3-C7-C8", "value_degrees": 119.5}
{"angle": "C3-C7-C13", "value_degrees": 122.1}
{"angle": "C8-C7-C13", "value_degrees": 118.4}
{"angle": "C7-C8-C9", "value_degrees": 121.1}
{"angle": "C8-C9-C10", "value_degrees": 119.3}
{"angle": "C9-C10-Cl11", "value_degrees": 119.5}
{"angle": "C9-C10-C12", "value_degrees": 120.9}
{"angle": "Cl11-C10-C12", "value_degrees": 119.6}

C/N=C(/CCF)c1ccccc1:

{"bond": "C1-N2", "length_angstrom": 1.452}
{"bond": "N2=C3", "length_angstrom": 1.275}
{"bond": "C3-C4", "length_angstrom": 1.506}
{"bond": "C4-C5", "length_angstrom": 1.509}
{"bond": "C5-F6", "length_angstrom": 1.393}
{"bond": "C3-C7", "length_angstrom": 1.494}
{"bond": "C7:C8", "length_angstrom": 1.395}
{"bond": "C8:C9", "length_angstrom": 1.390}
{"bond": "C9:C10", "length_angstrom": 1.390}
{"bond": "C10:C11", "length_angstrom": 1.391}
{"bond": "C11:C12", "length_angstrom": 1.390}
{"bond": "C12:C7", "length_angstrom": 1.395}

{"angle": "C1-N2-C3", "value_degrees": 120.8}
{"angle": "N2-C3-C4", "value_degrees": 118.2}
{"angle": "N2-C3-C7", "value_degrees": 126.2}
{"angle": "C4-C3-C7", "value_degrees": 115.6}
{"angle": "C3-C4-C5", "value_degrees": 112.9}
{"angle": "C4-C5-F6", "value_degrees": 108.5}
{"angle": "C3-C7-C8", "value_degrees": 120.5}
{"angle": "C3-C7-C12", "value_degrees": 120.5}
{"angle": "C8-C7-C12", "value_degrees": 119.1}
{"angle": "C7-C8-C9", "value_degrees": 120.5}
{"angle": "C8-C9-C10", "value_degrees": 120.1}
{"angle": "C9-C10-C11", "value_degrees": 119.8}
{"angle": "C10-C11-C12", "value_degrees": 120.1}
{"angle": "C11-C12-C7", "value_degrees": 120.5}